**Bond strengths, calculated (isolated molecules, 298.15 K, machine-learned potential, ±0.6 kcal/mol)**

CS(=O)(=O)C1CCN(S)C(=O)C1

bond  radicals formed                                     bond dissociation enthalpy (kcal/mol)
C-S   methyl radical, [CH3] + O=C1CC([S](=O)=O)CCN1S      72.3
C-S   C[S](=O)=O + O=C1C[CH]CCN1S                         70.7
N-S   CS(=O)(=O)C1CC[N]C(=O)C1 + sulfanyl radical, [SH]   69.2
C-H   [CH2]S(=O)(=O)C1CCN(S)C(=O)C1 + hydrogen atom, [H]  104.9
C-H   CS(=O)(=O)[C]1CCN(S)C(=O)C1 + hydrogen atom, [H]    97.9
C-H   CS(=O)(=O)C1[CH]CN(S)C(=O)C1 + hydrogen atom, [H]   99.2
C-H   CS(=O)(=O)C1C[CH]N(S)C(=O)C1 + hydrogen atom, [H]   92.2
S-H   CS(=O)(=O)C1CCN([S])C(=O)C1 + hydrogen atom, [H]    76.1
C-H   CS(=O)(=O)C1[CH]C(=O)N(S)CC1 + hydrogen atom, [H]   93.7

Cc1cnnc(NCc2ccccc2)n1

bond  radicals formed                                  bond dissociation enthalpy (kcal/mol)
C-C   methyl radical, [CH3] + [c]1cnnc(NCc2ccccc2)n1   98.7
C-N   Cc1cnn[c]n1 + [NH]Cc1ccccc1                      109.3
C-N   Cc1cnnc([NH])n1 + benzyl radical, [CH2]c1ccccc1  74.1
C-C   [CH2]Nc1nncc(C)n1 + phenyl radical, [c]1ccccc1   94.7
C-H   [CH2]c1cnnc(NCc2ccccc2)n1 + hydrogen atom, [H]   92.0
C-H   Cc1[c]nnc(NCc2ccccc2)n1 + hydrogen atom, [H]     109.4
N-H   Cc1cnnc([N]Cc2ccccc2)n1 + hydrogen atom, [H]     101.3
C-H   Cc1cnnc(N[CH]c2ccccc2)n1 + hydrogen atom, [H]    81.0
C-H   Cc1cnnc(NCc2[c]cccc2)n1 + hydrogen atom, [H]     112.2
C-H   Cc1cnnc(NCc2c[c]ccc2)n1 + hydrogen atom, [H]     112.5
C-H   Cc1cnnc(NCc2cc[c]cc2)n1 + hydrogen atom, [H]     112.8